Calculated electron affinities of radicals (isolated molecules, 298.15 K, ±2 kJ/mol):

radical: anion; electron affinity (kJ/mol)
O=C([CH]Cl)c1cccc(Cc2ccccc2)c1: O=C([CH-]Cl)c1cccc(Cc2ccccc2)c1; 223
O=C([CH][SiH3])C(=O)COC(F)(F)F: O=C([CH-][SiH3])C(=O)COC(F)(F)F; 310